Computed bond lengths and angles (gas phase, atoms numbered as in the SMILES, hydrogens last)

O=C(O)CC(=S)OCOC(F)(F)F:

bond: length (Å)
- O1=C2: 1.199
- C2-O3: 1.346
- C2-C4: 1.511
- C4-C5: 1.499
- C5=S6: 1.618
- C5-O7: 1.347
- O7-C8: 1.409
- C8-O9: 1.412
- O9-C10: 1.348
- C10-F11: 1.333
- C10-F12: 1.337
- C10-F13: 1.317

angle: value (degrees)
- O1-C2-O3: 123.5
- O1-C2-C4: 125.9
- O3-C2-C4: 110.5
- C2-C4-C5: 110.9
- C4-C5-S6: 124.9
- C4-C5-O7: 108.5
- S6-C5-O7: 126.6
- C5-O7-C8: 118.5
- O7-C8-O9: 111.4
- C8-O9-C10: 115.9
- O9-C10-F11: 112.7
- O9-C10-F12: 112.1
- O9-C10-F13: 107.9
- F11-C10-F12: 106.8

O=[N+]([O-])c1cccc(S(=O)(=O)NCCO)c1:

bond: length (Å)
- O1=N2: 1.221
- N2-O3: 1.221
- N2-C4: 1.471
- C4:C5: 1.388
- C5:C6: 1.388
- C6:C7: 1.392
- C7:C8: 1.391
- C8-S9: 1.771
- S9=O10: 1.426
- S9=O11: 1.424
- S9-N12: 1.625
- N12-C13: 1.459
- C13-C14: 1.508
- C14-O15: 1.422
- C8:C16: 1.390
- C16:C4: 1.383

angle: value (degrees)
- O1-N2-O3: 125.1
- O1-N2-C4: 117.5
- O3-N2-C4: 117.4
- N2-C4-C5: 118.8
- N2-C4-C16: 118.5
- C5-C4-C16: 122.7
- C4-C5-C6: 118.6
- C5-C6-C7: 120.3
- C6-C7-C8: 119.6
- C7-C8-S9: 120.0
- C7-C8-C16: 121.3
- S9-C8-C16: 118.8
- C8-S9-O10: 106.7
- C8-S9-O11: 107.3